Vibrations (computed, gas phase, harmonic)

C[C@H](O)CC=[N+]=[N-], C4H8N2O

Harmonic vibrations (cm^-1): 39, 89, 212, 228, 259, 347, 387, 390, 469, 506, 535, 590, 837, 905, 954, 1002, 1074, 1135, 1172, 1199, 1252, 1285, 1312, 1388, 1404, 1437, 1446, 1469, 1493, 1509, 2125, 2987, 3032, 3046, 3090, 3125, 3136, 3232, 3803
Zero-point energy: 77.1 kcal/mol
Entropy at 298.15 K (vibrations below 60 cm^-1 counted as 60): 367.3 J/(mol K)
Rotational constants (GHz): 6.450, 1.359, 1.244

C[C@H](O)CP(=O)(O)O, C3H9O4P

Harmonic vibrations (cm^-1): 60, 105, 172, 238, 250, 258, 288, 302, 335, 387, 415, 449, 472, 518, 588, 777, 836, 864, 908, 955, 962, 1032, 1056, 1105, 1124, 1166, 1184, 1274, 1300, 1322, 1392, 1419, 1427, 1450, 1500, 1504, 3039, 3045, 3061, 3117, 3120, 3132, 3669, 3850, 3850
Zero-point energy: 84.7 kcal/mol
Entropy at 298.15 K (vibrations below 60 cm^-1 counted as 60): 398.2 J/(mol K)
Rotational constants (GHz): 3.205, 1.110, 1.034

CC[C@H](O)CC(=O)O, C5H10O3

Harmonic vibrations (cm^-1): 50, 87, 125, 153, 231, 280, 340, 356, 459, 511, 549, 571, 647, 683, 787, 879, 895, 936, 1009, 1053, 1092, 1125, 1160, 1186, 1236, 1278, 1296, 1336, 1359, 1398, 1416, 1419, 1453, 1462, 1485, 1505, 1518, 1798, 2992, 3033, 3043, 3052, 3077, 3104, 3114, 3139, 3763, 3785
Zero-point energy: 96.1 kcal/mol
Entropy at 298.15 K (vibrations below 60 cm^-1 counted as 60): 388.6 J/(mol K)
Rotational constants (GHz): 5.125, 1.018, 0.900

CC[C@H](O)CC(=O)OC, C6H12O3

Harmonic vibrations (cm^-1): 38, 84, 91, 153, 158, 191, 234, 252, 303, 346, 378, 475, 556, 572, 639, 730, 787, 856, 916, 924, 998, 1013, 1046, 1095, 1120, 1179, 1186, 1215, 1236, 1242, 1276, 1313, 1378, 1387, 1408, 1419, 1451, 1461, 1482, 1486, 1498, 1508, 1511, 1519, 1774, 2997, 3043, 3046, 3058, 3068, 3086, 3110, 3117, 3135, 3152, 3183, 3773
Zero-point energy: 113.9 kcal/mol
Entropy at 298.15 K (vibrations below 60 cm^-1 counted as 60): 419.8 J/(mol K)
Rotational constants (GHz): 3.901, 0.784, 0.704